# Proton affinities (calculated, gas phase, 298.15 K, ±0.6 kcal/mol)

## CCc1cccc(Nc2nsc(C(C)C)n2)c1

{"ion_formed": "CCc1cccc(Nc2nc(C(C)C)s[nH+]2)c1", "atom": "N", "proton_affinity_kcal_per_mol": 223.7}
{"ion_formed": "CCc1cccc(Nc2nsc(C(C)C)[nH+]2)c1", "atom": "N", "proton_affinity_kcal_per_mol": 221.9}
{"ion_formed": "CCc1cccc([NH2+]c2nsc(C(C)C)n2)c1", "atom": "N", "proton_affinity_kcal_per_mol": 210.8}

## CCc1cccc(Oc2c[nH]cc2CCO)n1

{"ion_formed": "CCc1cccc(Oc2c[nH]cc2CCO)[nH+]1", "atom": "N", "proton_affinity_kcal_per_mol": 236.7}

## CCc1cccc(S(N)(=O)=O)c1NC(=O)c1cnnc2scnc12

{"ion_formed": "CCc1cccc(S(N)(=O)=O)c1NC(=O)c1c[nH+]nc2scnc12", "atom": "N", "proton_affinity_kcal_per_mol": 221.3}
{"ion_formed": "CCc1cccc(S(N)(=O)=O)c1NC(=[OH+])c1cnnc2scnc12", "atom": "O", "proton_affinity_kcal_per_mol": 216.1}
{"ion_formed": "CCc1cccc(S(N)(=O)=O)c1NC(=O)c1cn[nH+]c2scnc12", "atom": "N", "proton_affinity_kcal_per_mol": 215.9}
{"ion_formed": "CCc1cccc(S(N)(=O)=O)c1NC(=O)c1cnnc2sc[nH+]c12", "atom": "N", "proton_affinity_kcal_per_mol": 215.1}